Computed conformers (gas phase, atoms numbered as in the SMILES, hydrogens last, ±0.004 eV):

C#CN(Cc1cnns1)c1ccc2nc[nH]c2c1

| conformer | shape | ΔE (eV) |
| --- | --- | --- |
| 1 | C2-N3-C4-C5 92°; N3-C4-C5-C6 -5°; C2-N3-C10-C11 -168° | 0.000 |
| 2 | C2-N3-C4-C5 87°; N3-C4-C5-C6 129°; C2-N3-C10-C11 -167° | 0.004 |
| 3 | C2-N3-C4-C5 -98°; N3-C4-C5-C6 -151°; C2-N3-C10-C11 171° | 0.005 |
| 4 | C2-N3-C4-C5 97°; N3-C4-C5-C6 146°; C2-N3-C10-C11 13° | 0.005 |
| 5 | C2-N3-C4-C5 100°; N3-C4-C5-C6 151°; C2-N3-C10-C11 -174° | 0.006 |

C=Cn1cnc([C@@](N)(CO)[C@@](O)(C#CC)/C=N/O)n1

| conformer | shape | ΔE (eV) |
| --- | --- | --- |
| 1 | C1-C2-N3-C4 -178°; N5-C6-C7-N8 31°; C6-C7-N8-H24 -157°; C6-C7-C9-O10 -66°; C7-C9-O10-H28 -42°; hydrogen bond O10-H···N8 2.15 Å; hydrogen bond O12-H···N17 2.02 Å | 0.000 |
| 2 | C1-C2-N3-C4 179°; N5-C6-C7-N8 171°; C6-C7-N8-H24 18°; C6-C7-C9-O10 -171°; C7-C9-O10-H28 44°; hydrogen bond N8-H···N19 2.27 Å; hydrogen bond O10-H···N8 2.17 Å; hydrogen bond O12-H···N5 1.99 Å | 0.018 |
| 3 | C1-C2-N3-C4 177°; N5-C6-C7-N8 39°; C6-C7-N8-H24 -43°; C6-C7-C9-O10 -59°; C7-C9-O10-H28 74°; hydrogen bond O10-H···N19 2.27 Å; hydrogen bond O12-H···N17 2.03 Å | 0.041 |
| 4 | C1-C2-N3-C4 2°; N5-C6-C7-N8 31°; C6-C7-N8-H24 -158°; C6-C7-C9-O10 -67°; C7-C9-O10-H28 -41°; hydrogen bond O10-H···N8 2.14 Å; hydrogen bond O12-H···N17 2.02 Å | 0.048 |
| 5 | C1-C2-N3-C4 -4°; N5-C6-C7-N8 -143°; C6-C7-N8-H24 -169°; C6-C7-C9-O10 66°; C7-C9-O10-H28 -66°; hydrogen bond N8-H···N17 2.22 Å; hydrogen bond O10-H···N5 2.00 Å; hydrogen bond O12-H···O10 1.87 Å | 0.077 |

C=Cn1cnc([C@@](N)(CO)[C@](O)(C#CC)/C=N/O)n1

| conformer | shape | ΔE (eV) |
| --- | --- | --- |
| 1 | C1-C2-N3-C4 -7°; N5-C6-C7-N8 179°; C6-C7-N8-H24 -157°; C6-C7-C9-O10 -64°; C7-C9-O10-H28 -42°; hydrogen bond O10-H···N8 2.18 Å; hydrogen bond O12-H···N5 1.99 Å | 0.000 |
| 2 | C1-C2-N3-C4 178°; N5-C6-C7-N8 54°; C6-C7-N8-H24 66°; C6-C7-C9-O10 -65°; C7-C9-O10-H28 74°; hydrogen bond O10-H···N19 2.18 Å; hydrogen bond O12-H···N17 2.01 Å | 0.021 |
| 3 | C1-C2-N3-C4 -179°; N5-C6-C7-N8 13°; C6-C7-N8-H24 37°; C6-C7-C9-O10 -170°; C7-C9-O10-H28 42°; hydrogen bond O10-H···N8 2.17 Å; hydrogen bond O12-H···N17 2.00 Å | 0.037 |
| 4 | C1-C2-N3-C4 -177°; N5-C6-C7-N8 -162°; C6-C7-N8-H24 37°; C6-C7-C9-O10 -169°; C7-C9-O10-H28 40°; hydrogen bond O10-H···N8 2.15 Å; hydrogen bond O12-H···N17 2.00 Å | 0.041 |
| 5 | C1-C2-N3-C4 -179°; N5-C6-C7-N8 -145°; C6-C7-N8-H24 -171°; C6-C7-C9-O10 73°; C7-C9-O10-H28 -60°; hydrogen bond O10-H···N5 2.15 Å; hydrogen bond O12-H···N17 2.03 Å | 0.049 |